Bond strengths (calculated, gas phase, 298.15 K, from a machine-learned potential, ±0.5 kcal/mol):

**NC(=O)CCCCCF**

bond: radicals formed, bond dissociation enthalpy (kcal/mol)
- C-C: [CH2]C(N)=O + [CH2]CCCF, 86.0
- C-C: N[C]=O + [CH2]CCCCF, 87.2
- C-C: [CH2]CC(N)=O + [CH2]CCF, 89.2
- C-C: [CH2]CCC(N)=O + [CH2]CF, 90.1
- C-C: [CH2]CCCC(N)=O + [CH2]F, 91.7
- C-H: NC(=O)[CH]CCCCF + [H] (hydrogen atom), 93.7
- C-H: NC(=O)C[CH]CCCF + [H] (hydrogen atom), 97.3
- C-N: [NH2] (amino radical) + O=[C]CCCCCF, 98.1
- C-H: NC(=O)CCC[CH]CF + [H] (hydrogen atom), 98.9
- C-H: NC(=O)CCCC[CH]F + [H] (hydrogen atom), 99.0
- C-H: NC(=O)CC[CH]CCF + [H] (hydrogen atom), 99.1
- N-H: [NH]C(=O)CCCCCF + [H] (hydrogen atom), 111.7
- C-F: [CH2]CCCCC(N)=O + [F] (fluorine atom), 112.9

**NC(=O)CCCCCS**

- C-S: [CH2]CCCCC(N)=O + [SH] (sulfanyl radical), 74.7
- C-C: [CH2]CCCC(N)=O + [CH2]S, 83.3
- C-C: [CH2]C(N)=O + [CH2]CCCS, 86.3
- S-H: NC(=O)CCCCC[S] + [H] (hydrogen atom), 86.5
- C-C: N[C]=O + [CH2]CCCCS, 87.5
- C-C: [CH2]CCC(N)=O + [CH2]CS, 88.5
- C-C: [CH2]CC(N)=O + [CH2]CCS, 89.3
- C-H: NC(=O)[CH]CCCCS + [H] (hydrogen atom), 93.6
- C-H: NC(=O)CCCC[CH]S + [H] (hydrogen atom), 93.7
- C-H: NC(=O)CCC[CH]CS + [H] (hydrogen atom), 96.8
- C-N: [NH2] (amino radical) + O=[C]CCCCCS, 98.3
- C-H: NC(=O)CC[CH]CCS + [H] (hydrogen atom), 98.4
- C-H: NC(=O)C[CH]CCCS + [H] (hydrogen atom), 99.0
- N-H: [NH]C(=O)CCCCCS + [H] (hydrogen atom), 111.1

**NCCCCCCBr**

- C-Br: [CH2]CCCCCN + [Br] (bromine atom), 71.9
- C-C: [CH2]N + [CH2]CCCCBr, 81.9
- C-N: [NH2] (amino radical) + [CH2]CCCCCBr, 85.4
- C-C: [CH2]CCCN + [CH2]CBr, 87.3
- C-C: [CH2]CN + [CH2]CCCBr, 89.0
- C-C: [CH2]CCN + [CH2]CCBr, 89.2
- C-C: [CH2]CCCCN + [CH2]Br, 90.0
- C-H: N[CH]CCCCCBr + [H] (hydrogen atom), 92.5
- C-H: NCCCC[CH]CBr + [H] (hydrogen atom), 96.1
- C-H: NCC[CH]CCCBr + [H] (hydrogen atom), 97.9
- C-H: NCCC[CH]CCBr + [H] (hydrogen atom), 98.5
- C-H: NCCCCC[CH]Br + [H] (hydrogen atom), 98.7
- C-H: NC[CH]CCCCBr + [H] (hydrogen atom), 99.5
- N-H: [NH]CCCCCCBr + [H] (hydrogen atom), 99.8

**NCCCCCCCN**

- C-C: [CH2]N + [CH2]CCCCCN, 81.9
- C-N: [NH2] (amino radical) + [CH2]CCCCCCN, 85.1
- C-C: [CH2]CCN + [CH2]CCCN, 88.6
- C-C: [CH2]CN + [CH2]CCCCN, 88.9
- C-H: N[CH]CCCCCCN + [H] (hydrogen atom), 92.5
- C-H: NCC[CH]CCCCN + [H] (hydrogen atom), 98.6
- C-H: NCCC[CH]CCCN + [H] (hydrogen atom), 98.8
- C-H: NC[CH]CCCCCN + [H] (hydrogen atom), 99.2
- N-H: [NH]CCCCCCCN + [H] (hydrogen atom), 99.9

**O=C(O)CCCCCF**

- C-C: [CH2]C(=O)O + [CH2]CCCF, 85.1
- C-C: [CH2]CC(=O)O + [CH2]CCF, 88.5
- C-C: [CH2]CCC(=O)O + [CH2]CF, 89.3
- C-C: [CH2]CCCC(=O)O + [CH2]F, 91.0
- C-C: O=[C]O + [CH2]CCCCF, 92.3
- C-H: O=C(O)[CH]CCCCF + [H] (hydrogen atom), 93.6
- C-H: O=C(O)C[CH]CCCF + [H] (hydrogen atom), 98.3
- C-H: O=C(O)CC[CH]CCF + [H] (hydrogen atom), 98.6
- C-H: O=C(O)CCC[CH]CF + [H] (hydrogen atom), 98.9
- C-H: O=C(O)CCCC[CH]F + [H] (hydrogen atom), 99.2
- C-O: O=[C]CCCCCF + [OH] (hydroxyl radical), 108.5
- O-H: [O]C(=O)CCCCCF + [H] (hydrogen atom), 108.6
- C-F: [CH2]CCCCC(=O)O + [F] (fluorine atom), 112.3

**O=CCCCCCC=O**

- C-C: [CH2]C=O + [CH2]CCCC=O, 83.1
- C-C: [CH]=O (formyl radical) + [CH2]CCCCC=O, 84.2
- C-C: [CH2]CC=O + [CH2]CCC=O, 89.3
- C-H: O=[C]CCCCCC=O + [H] (hydrogen atom), 89.5
- C-H: O=C[CH]CCCCC=O + [H] (hydrogen atom), 90.6
- C-H: O=CC[CH]CCCC=O + [H] (hydrogen atom), 99.7
- C-H: O=CCC[CH]CCC=O + [H] (hydrogen atom), 99.7

**O=CCCCCCCl**

- C-C: [CH2]C=O + [CH2]CCCCl, 82.8
- C-C: [CH]=O (formyl radical) + [CH2]CCCCCl, 84.0
- C-Cl: [CH2]CCCCC=O + [Cl] (chlorine atom), 85.4
- C-C: [CH2]CCCC=O + [CH2]Cl, 89.0
- C-C: [CH2]CCC=O + [CH2]CCl, 89.3
- C-H: O=[C]CCCCCCl + [H] (hydrogen atom), 89.4
- C-C: [CH2]CC=O + [CH2]CCCl, 89.5
- C-H: O=C[CH]CCCCCl + [H] (hydrogen atom), 91.0
- C-H: O=CCCCC[CH]Cl + [H] (hydrogen atom), 97.7
- C-H: O=CCCC[CH]CCl + [H] (hydrogen atom), 98.3
- C-H: O=CCC[CH]CCCl + [H] (hydrogen atom), 99.1
- C-H: O=CC[CH]CCCCl + [H] (hydrogen atom), 99.2

**O=CCCCCCS**

- C-S: [CH2]CCCCC=O + [SH] (sulfanyl radical), 74.5
- C-C: [CH2]C=O + [CH2]CCCS, 82.3
- C-C: [CH2]CCCC=O + [CH2]S, 83.0
- C-C: [CH]=O (formyl radical) + [CH2]CCCCS, 83.5
- S-H: O=CCCCCC[S] + [H] (hydrogen atom), 86.5
- C-C: [CH2]CCC=O + [CH2]CS, 87.9
- C-C: [CH2]CC=O + [CH2]CCS, 88.5
- C-H: O=[C]CCCCCS + [H] (hydrogen atom), 88.6
- C-H: O=C[CH]CCCCS + [H] (hydrogen atom), 90.2
- C-H: O=CCCCC[CH]S + [H] (hydrogen atom), 93.5
- C-H: O=CCCC[CH]CS + [H] (hydrogen atom), 97.7
- C-H: O=CCC[CH]CCS + [H] (hydrogen atom), 98.6
- C-H: O=CC[CH]CCCS + [H] (hydrogen atom), 98.8